Reaction thermochemistry, computed (gas phase, 298.15 K, from a machine-learned potential, ±3 kJ/mol)

reaction: type; heat of reaction (kJ/mol)
BrC=C(C1CCC1)C1CC1 + chlorine, ClCl ⇌ ClC1(C(=CBr)C2CC2)CCC1 + hydrogen chloride, Cl: chlorination of a saturated carbon; -127
C#CC(=C)C1CC1 + water, O ⇌ C#CC(CO)C1CC1: addition of water to the C=C bond; -29